Calculated electron affinities of radicals (gas phase, 298.15 K, from a machine-learned potential, ±2 kJ/mol)

radical	anion	electron affinity (kJ/mol)
N#C[CH]OC(=O)c1cccc(C#N)c1	N#C[CH-]OC(=O)c1cccc(C#N)c1	211